# Computed bonds broken and formed (isolated molecules, 298.15 K, bond dissociation enthalpies in kJ/mol, ±2 kJ/mol)

S=CCC1CO1 + chloromethane, CCl → methyloxirane, CC1CO1 + S=CCCl
Broken: C-C in S=CCC1CO1 317.3, C-Cl in chloromethane, CCl 349.7
Formed: C-C in methyloxirane, CC1CO1 404.7, C-Cl in S=CCCl 261.8
ΔH = 667.0 - 666.5 = 0.5 kJ/mol

COP(=O)(CCCCCN)OC + bromine, BrBr → COP(=O)(CCCCBr)OC + NCBr
Broken: C-C in COP(=O)(CCCCCN)OC 344.0, Br-Br in bromine, BrBr 192.5
Formed: C-Br in COP(=O)(CCCCBr)OC 304.6, C-Br in NCBr 285.1
ΔH = 536.5 - 589.7 = -53.2 kJ/mol